## Vibrations of CCC[C@](N)(O)Oc1ccccc1, C10H15NO2, calculated (isolated molecules, harmonic)

Harmonic vibrations (cm^-1): 25, 64, 74, 86, 122, 173, 247, 263, 272, 287, 320, 348, 414, 423, 459, 502, 529, 548, 568, 628, 669, 708, 745, 758, 820, 846, 860, 869, 898, 929, 932, 980, 986, 1002, 1022, 1044, 1061, 1082, 1092, 1117, 1143, 1171, 1182, 1214, 1246, 1270, 1303, 1313, 1331, 1341, 1345, 1399, 1418, 1435, 1485, 1485, 1503, 1508, 1518, 1529, 1636, 1643, 1645, 3030, 3035, 3046, 3084, 3099, 3115, 3117, 3183, 3191, 3204, 3212, 3216, 3511, 3604, 3784
Zero-point energy: 630 kJ/mol
Entropy at 298.15 K (vibrations below 60 cm^-1 counted as 60): 471.1 J/(mol K)
Rotational constants (GHz): 1.880, 0.408, 0.392